Calculated positions (nm), a relaxed molecule. Atoms in the order of the SMILES, hydrogens last

CC(=O)[C@@H](O)[C@@H](O)Cc1ccc(F)cc1

Angles: C1–C2–O3 122°, C1–C2–C4 120°, O3–C2–C4 118°, C2–C4–O5 109°, C2–C4–C6 112°, O5–C4–C6 110°, C4–C6–O7 110°, C4–C6–C8 112°, O7–C6–C8 111°, C6–C8–C9 113°, C8–C9–C10 121°, C8–C9–C15 121°, C10–C9–C15 118°, C9–C10–C11 121°, C10–C11–C12 119°, C11–C12–F13 119°, C11–C12–C14 122°, F13–C12–C14 119°, C12–C14–C15 118°, C9–C15–C14 121°

C1: at (0.1917, 0.2931, -0.0864)
C2: at (0.1734, 0.1733, -0.1743)
O3: at (0.2216, 0.1669, -0.2857)
C4: at (0.0913, 0.0543, -0.1253)
O5: at (0.0833, -0.0407, -0.2281)
C6: at (0.1513, -0.0096, 0.0012)
O7: at (0.1407, 0.0790, 0.1112)
C8: at (0.0874, -0.1454, 0.0322)
C9: at (-0.0585, -0.1338, 0.0671)
C10: at (-0.1562, -0.1343, -0.0329)
C11: at (-0.2908, -0.1192, -0.0018)
C12: at (-0.3267, -0.1031, 0.1309)
F13: at (-0.4566, -0.0883, 0.1616)
C14: at (-0.2335, -0.1023, 0.2328)
C15: at (-0.0991, -0.1180, 0.1997)
H16: at (0.2549, 0.2668, -0.0018)
H17: at (0.2372, 0.3730, -0.1443)
H18: at (0.0964, 0.3251, -0.0449)
H19: at (-0.0091, 0.0911, -0.0999)
H20: at (0.1342, -0.0027, -0.3014)
H21: at (0.2581, -0.0251, -0.0150)
H22: at (0.0500, 0.0750, 0.1431)
H23: at (0.1009, -0.2101, -0.0541)
H24: at (0.1421, -0.1883, 0.1162)
H25: at (-0.1260, -0.1464, -0.1361)
H26: at (-0.3671, -0.1199, -0.0781)
H27: at (-0.2658, -0.0906, 0.3352)
H28: at (-0.0250, -0.1197, 0.2786)